Calculated deprotonation enthalpies (gas phase, 298.15 K, ±0.5 kcal/mol)

C=CCNC(=O)NC1CO1:

ion formed: atom | deprotonation enthalpy (kcal/mol)
C=CCNC(=O)[N-]C1CO1: N | 350.3
C=CC[N-]C(=O)NC1CO1: N | 354.3

C=CCNC(=O)NCC#N:

C=CCNC(=O)[N-]CC#N: N | 343.6
C=CC[N-]C(=O)NCC#N: N | 347.9
C=CCNC(=O)N[CH-]C#N: C | 354.5